Computed forces (±9 meV/Å), one bond to hydrogen stretched or pressed. Atoms in the order of the SMILES, hydrogens last

molecule	bond	relaxed length (Å)	length (Å)	force on H, away from its neighbour (meV/Å)	energy above the relaxed shape (meV)
CS(=O)(=O)C(=C=O)CC1CC1	C10–H19	1.081	0.995	3852	152
N#CC[C@@H]1C=C[C@H](C(F)F)C=C1	C12–H21	1.084	1.300	-4092	544
C[Si](C)(C)[C@H]1N[C@@H]1N	C3–H14	1.091	1.309	-3934	526
C[S@](=O)C1=CCC[C@H]1[SiH3]	C1–H11	1.088	1.413	-4531	999